**Conformers (computed, isolated molecules, atoms numbered as in the SMILES, hydrogens last, ±0.4 kJ/mol)**

CO[C@@H]1CC[C@@H](/N=C/c2ccccc2[P@@](C)C[N+](=O)[O-])C[C@H]1NN

{"conformer": "1", "shape": "C1-O2-C3-C4 -75°; C5-C6-N7-C8 -116°; N7-C8-C9-C10 -11°; C13-C14-P15-C16 7°; C14-P15-C17-N18 168°; O2 on C3 equatorial; N7 on C6 equatorial; N23 on C22 equatorial", "relative_energy_kj_per_mol": 0.0}
{"conformer": "2", "shape": "C1-O2-C3-C4 -75°; C5-C6-N7-C8 -129°; N7-C8-C9-C10 -26°; C13-C14-P15-C16 11°; C14-P15-C17-N18 158°; O2 on C3 equatorial; N7 on C6 equatorial; N23 on C22 equatorial; hydrogen bond N24-H···O2 2.11 Å", "relative_energy_kj_per_mol": 3.5}
{"conformer": "3", "shape": "C1-O2-C3-C4 56°; C5-C6-N7-C8 5°; N7-C8-C9-C10 -162°; C13-C14-P15-C16 -4°; C14-P15-C17-N18 -45°; O2 on C3 equatorial; N7 on C6 equatorial; N23 on C22 equatorial", "relative_energy_kj_per_mol": 5.0}
{"conformer": "4", "shape": "C1-O2-C3-C4 -145°; C5-C6-N7-C8 -124°; N7-C8-C9-C10 6°; C13-C14-P15-C16 -88°; C14-P15-C17-N18 170°; O2 on C3 equatorial; N7 on C6 equatorial; N23 on C22 equatorial", "relative_energy_kj_per_mol": 19.8}
{"conformer": "5", "shape": "C1-O2-C3-C4 -160°; C5-C6-N7-C8 -109°; N7-C8-C9-C10 -162°; C13-C14-P15-C16 2°; C14-P15-C17-N18 155°", "relative_energy_kj_per_mol": 25.0}

CO[C@@H]1CC[C@@H](/N=C\c2ccccc2[P@@](C)C[N+](=O)[O-])C[C@@H]1NN

{"conformer": "1", "shape": "C1-O2-C3-C4 -74°; C5-C6-N7-C8 -162°; N7-C8-C9-C10 59°; C13-C14-P15-C16 113°; C14-P15-C17-N18 169°; O2 on C3 axial; N7 on C6 axial; N23 on C22 equatorial", "relative_energy_kj_per_mol": 0.0}
{"conformer": "2", "shape": "C1-O2-C3-C4 -146°; C5-C6-N7-C8 -128°; N7-C8-C9-C10 -60°; C13-C14-P15-C16 0°; C14-P15-C17-N18 168°; O2 on C3 axial; N7 on C6 axial; N23 on C22 equatorial", "relative_energy_kj_per_mol": 0.2}
{"conformer": "3", "shape": "C1-O2-C3-C4 -167°; C5-C6-N7-C8 -104°; N7-C8-C9-C10 106°; C13-C14-P15-C16 7°; C14-P15-C17-N18 170°; O2 on C3 equatorial; N7 on C6 equatorial; N23 on C22 axial", "relative_energy_kj_per_mol": 2.7}
{"conformer": "4", "shape": "C1-O2-C3-C4 -75°; C5-C6-N7-C8 -135°; N7-C8-C9-C10 -74°; C13-C14-P15-C16 131°; C14-P15-C17-N18 55°; O2 on C3 axial; N7 on C6 axial; N23 on C22 equatorial", "relative_energy_kj_per_mol": 5.7}

COc1ccc(CN(C=O)CN(C)C)cc1

{"conformer": "1", "shape": "C1-O2-C3-C4 -1°; C5-C6-C7-N8 106°; C6-C7-N8-C9 106°; C7-N8-C9-O10 0°; C7-N8-C11-N12 -65°", "relative_energy_kj_per_mol": 0.0}
{"conformer": "2", "shape": "C1-O2-C3-C4 -1°; C5-C6-C7-N8 -83°; C6-C7-N8-C9 84°; C7-N8-C9-O10 0°; C7-N8-C11-N12 62°", "relative_energy_kj_per_mol": 2.3}
{"conformer": "3", "shape": "C1-O2-C3-C4 0°; C5-C6-C7-N8 101°; C6-C7-N8-C9 87°; C7-N8-C9-O10 0°; C7-N8-C11-N12 62°", "relative_energy_kj_per_mol": 3.0}
{"conformer": "4", "shape": "C1-O2-C3-C4 -180°; C5-C6-C7-N8 72°; C6-C7-N8-C9 -125°; C7-N8-C9-O10 -175°; C7-N8-C11-N12 63°", "relative_energy_kj_per_mol": 3.3}
{"conformer": "5", "shape": "C1-O2-C3-C4 0°; C5-C6-C7-N8 112°; C6-C7-N8-C9 98°; C7-N8-C9-O10 5°; C7-N8-C11-N12 -94°", "relative_energy_kj_per_mol": 6.9}

CC(=O)[C@@H]1CSCCCN1

{"conformer": "1", "shape": "C1-C2-C4-C5 -55°; hydrogen bond N10-H···O3 2.09 Å", "relative_energy_kj_per_mol": 0.0}
{"conformer": "2", "shape": "C1-C2-C4-C5 -45°", "relative_energy_kj_per_mol": 5.1}
{"conformer": "3", "shape": "C1-C2-C4-C5 179°", "relative_energy_kj_per_mol": 7.0}
{"conformer": "4", "shape": "C1-C2-C4-C5 170°", "relative_energy_kj_per_mol": 9.1}
{"conformer": "5", "shape": "C1-C2-C4-C5 62°", "relative_energy_kj_per_mol": 9.2}

C[S@@](=O)COC(=O)OCC1CC1

{"conformer": "1", "shape": "C1-S2-C4-O5 66°; S2-C4-O5-C6 86°; C4-O5-C6-O7 3°; O5-C6-O8-C9 178°; C6-O8-C9-C10 -77°", "relative_energy_kj_per_mol": 0.0}
{"conformer": "2", "shape": "C1-S2-C4-O5 64°; S2-C4-O5-C6 90°; C4-O5-C6-O7 2°; O5-C6-O8-C9 -177°; C6-O8-C9-C10 92°", "relative_energy_kj_per_mol": 0.0}
{"conformer": "3", "shape": "C1-S2-C4-O5 70°; S2-C4-O5-C6 -106°; C4-O5-C6-O7 -2°; O5-C6-O8-C9 -175°; C6-O8-C9-C10 92°", "relative_energy_kj_per_mol": 0.7}
{"conformer": "4", "shape": "C1-S2-C4-O5 70°; S2-C4-O5-C6 -107°; C4-O5-C6-O7 -1°; O5-C6-O8-C9 176°; C6-O8-C9-C10 -91°", "relative_energy_kj_per_mol": 2.2}
{"conformer": "5", "shape": "C1-S2-C4-O5 167°; S2-C4-O5-C6 -83°; C4-O5-C6-O7 -2°; O5-C6-O8-C9 179°; C6-O8-C9-C10 -78°", "relative_energy_kj_per_mol": 2.9}

O=C(CS)Nc1cccc(O)c1

{"conformer": "1", "shape": "O1-C2-C3-S4 -165°; C2-C3-S4-H15 72°; O1-C2-N5-C6 -1°; C2-N5-C6-C7 -179°; C9-C10-O11-H20 -180°", "relative_energy_kj_per_mol": 0.0}
{"conformer": "2", "shape": "O1-C2-C3-S4 164°; C2-C3-S4-H15 -72°; O1-C2-N5-C6 2°; C2-N5-C6-C7 -3°; C9-C10-O11-H20 0°", "relative_energy_kj_per_mol": 3.6}
{"conformer": "3", "shape": "O1-C2-C3-S4 164°; C2-C3-S4-H15 -71°; O1-C2-N5-C6 1°; C2-N5-C6-C7 -1°; C9-C10-O11-H20 -180°", "relative_energy_kj_per_mol": 5.8}
{"conformer": "4", "shape": "O1-C2-C3-S4 89°; C2-C3-S4-H15 67°; O1-C2-N5-C6 -3°; C2-N5-C6-C7 -179°; C9-C10-O11-H20 -180°", "relative_energy_kj_per_mol": 13.9}